# Bond strengths (computed, gas phase, 298.15 K, from a machine-learned potential, ±0.5 kcal/mol)

## C#CN1CCC(C=C)C1

| bond | radicals formed | bond dissociation enthalpy (kcal/mol) |
| --- | --- | --- |
| C-H | C#CN1CC[C](C=C)C1 + [H] | 82.6 |
| C-H | C#CN1[CH]C(C=C)CC1 + [H] | 91.2 |
| C-H | C#CN1[CH]CC(C=C)C1 + [H] | 91.4 |
| C-H | C#CN1C[CH]C(C=C)C1 + [H] | 98.1 |
| C-C | C#CN1C[CH]CC1 + [CH]=C | 98.4 |
| C-H | C#CN1CCC([C]=C)C1 + [H] | 108.2 |
| C-H | [CH]=CC1CCN(C#C)C1 + [H] | 111.3 |
| C-H | [C]#CN1CCC(C=C)C1 + [H] | 111.6 |
| C-N | [C]#C + C=CC1CC[N]C1 | 111.9 |

## C=COC(=O)C[Si](C)(C)C

| bond | radicals formed | bond dissociation enthalpy (kcal/mol) |
| --- | --- | --- |
| C-O | C=C[O] + C[Si](C)(C)C[C]=O | 76.1 |
| C-Si | [CH2]C(=O)OC=C + C[Si](C)C | 90.5 |
| C-Si | C=COC(=O)C[Si](C)C + [CH3] | 93.0 |
| C-C | C=CO[C]=O + [CH2][Si](C)(C)C | 95.1 |
| C-H | C=COC(=O)[CH][Si](C)(C)C + [H] | 96.7 |
| C-O | [CH]=C + C[Si](C)(C)CC([O])=O | 99.7 |
| C-H | [CH2][Si](C)(C)CC(=O)OC=C + [H] | 101.4 |
| C-H | C=[C]OC(=O)C[Si](C)(C)C + [H] | 112.6 |
| C-H | [CH]=COC(=O)C[Si](C)(C)C + [H] | 114.0 |

## CC(=O)OC(C)CF

| bond | radicals formed | bond dissociation enthalpy (kcal/mol) |
| --- | --- | --- |
| C-O | CC([O])=O + C[CH]CF | 89.4 |
| C-C | CC(=O)O[CH]CF + [CH3] | 89.5 |
| C-C | C[CH]OC(C)=O + [CH2]F | 90.1 |
| C-C | [CH3] + CC(CF)O[C]=O | 94.7 |
| C-H | [CH2]C(=O)OC(C)CF + [H] | 99.0 |
| C-H | C[C](CF)OC(C)=O + [H] | 99.0 |
| C-H | CC(=O)OC(C)[CH]F + [H] | 99.8 |
| C-O | C[C]=O + CC([O])CF | 101.0 |
| C-H | [CH2]C(CF)OC(C)=O + [H] | 103.4 |
| C-F | [CH2]C(C)OC(C)=O + [F] | 112.7 |

## C#Cc1ccncc1N(C)C

| bond | radicals formed | bond dissociation enthalpy (kcal/mol) |
| --- | --- | --- |
| C-N | C#Cc1ccncc1[N]C + [CH3] | 70.3 |
| C-H | C#Cc1ccncc1N([CH2])C + [H] | 91.7 |
| C-N | C#Cc1[c]cncc1 + C[N]C | 95.2 |
| C-H | C#Cc1ccn[c]c1N(C)C + [H] | 105.5 |
| C-H | C#Cc1c[c]ncc1N(C)C + [H] | 108.2 |
| C-H | C#Cc1[c]cncc1N(C)C + [H] | 113.7 |
| C-H | [C]#Cc1ccncc1N(C)C + [H] | 126.3 |
| C-C | [C]#C + CN(C)c1[c]ccnc1 | 136.4 |

## CS(=O)(=O)C1CCCCC1=O

| bond | radicals formed | bond dissociation enthalpy (kcal/mol) |
| --- | --- | --- |
| C-S | C[S](=O)=O + O=C1[CH]CCCC1 | 63.0 |
| C-S | [CH3] + O=C1CCCCC1[S](=O)=O | 73.4 |
| C-H | CS(=O)(=O)C1CCC[CH]C1=O + [H] | 90.7 |
| C-H | CS(=O)(=O)[C]1CCCCC1=O + [H] | 94.2 |
| C-H | CS(=O)(=O)C1[CH]CCCC1=O + [H] | 97.2 |
| C-H | CS(=O)(=O)C1CC[CH]CC1=O + [H] | 99.0 |
| C-H | CS(=O)(=O)C1C[CH]CCC1=O + [H] | 99.8 |
| C-H | [CH2]S(=O)(=O)C1CCCCC1=O + [H] | 104.6 |

## COC(=O)c1coc(Br)n1

| bond | radicals formed | bond dissociation enthalpy (kcal/mol) |
| --- | --- | --- |
| C-Br | COC(=O)c1co[c]n1 + [Br] | 84.2 |
| C-O | [CH3] + [O]C(=O)c1coc(Br)n1 | 89.4 |
| C-H | [CH2]OC(=O)c1coc(Br)n1 + [H] | 99.5 |
| C-O | C[O] + O=[C]c1coc(Br)n1 | 100.9 |
| C-C | CO[C]=O + Brc1n[c]co1 | 112.0 |
| C-H | COC(=O)c1[c]oc(Br)n1 + [H] | 122.9 |

## CN(CF)N=O

| bond | radicals formed | bond dissociation enthalpy (kcal/mol) |
| --- | --- | --- |
| N-N | C[N]CF + [N]=O | 45.6 |
| C-N | [CH3] + O=N[N]CF | 71.9 |
| C-N | C[N]N=O + [CH2]F | 73.5 |
| C-H | [CH2]N(CF)N=O + [H] | 92.6 |
| C-H | CN([CH]F)N=O + [H] | 96.3 |
| C-F | [CH2]N(C)N=O + [F] | 104.2 |

## C=Cc1cc2cccc(C(=O)OC)c2[nH]1

| bond | radicals formed | bond dissociation enthalpy (kcal/mol) |
| --- | --- | --- |
| C-O | C=Cc1cc2cccc(C([O])=O)c2[nH]1 + [CH3] | 89.3 |
| C-H | [CH2]OC(=O)c1cccc2cc(C=C)[nH]c12 + [H] | 99.2 |
| N-H | C=CC1=Cc2cccc(C(=O)OC)c2[N]1 + [H] | 100.1 |
| C-O | C=Cc1cc2cccc([C]=O)c2[nH]1 + C[O] | 101.2 |
| C-H | C=[C]c1cc2cccc(C(=O)OC)c2[nH]1 + [H] | 103.6 |
| C-H | [CH]=Cc1cc2cccc(C(=O)OC)c2[nH]1 + [H] | 111.4 |
| C-H | C=Cc1cc2[c]ccc(C(=O)OC)c2[nH]1 + [H] | 113.0 |
| C-H | C=Cc1cc2c[c]cc(C(=O)OC)c2[nH]1 + [H] | 113.3 |
| C-C | C=Cc1cc2ccc[c]c2[nH]1 + CO[C]=O | 113.5 |
| C-H | C=Cc1cc2cc[c]c(C(=O)OC)c2[nH]1 + [H] | 114.0 |
| C-H | C=Cc1[c]c2cccc(C(=O)OC)c2[nH]1 + [H] | 120.2 |
| C-C | [CH]=C + COC(=O)c1cccc2c[c][nH]c12 | 125.2 |